Calculated conformers (isolated molecules, atoms numbered as in the SMILES, hydrogens last, ±0.4 kJ/mol)

CC(=O)C[C@H](O)C#N

conformer: shape, energy above the lowest (kJ/mol)
1: C1-C2-C4-C5 165°; C2-C4-C5-O6 59°; C4-C5-O6-H15 -57°; hydrogen bond O6-H···O3 2.00 Å, 0.0
2: C1-C2-C4-C5 -175°; C2-C4-C5-O6 -63°; C4-C5-O6-H15 66°; hydrogen bond O6-H···O3 2.10 Å, 1.4
3: C1-C2-C4-C5 155°; C2-C4-C5-O6 -73°; C4-C5-O6-H15 165°, 8.2
4: C1-C2-C4-C5 -168°; C2-C4-C5-O6 -170°; C4-C5-O6-H15 -179°, 10.2
5: C1-C2-C4-C5 -164°; C2-C4-C5-O6 -167°; C4-C5-O6-H15 -69°, 13.1

15
CC(=O)C[C@H](O)C#N conformer 1, 0.0 kJ/mol
C 2.200 0.414 -0.272
C 0.751 0.549 0.091
O 0.370 1.309 0.957
C -0.227 -0.307 -0.688
C -1.607 -0.386 -0.040
O -2.214 0.869 0.101
C -1.512 -1.105 1.253
N -1.413 -1.692 2.244
H 2.555 -0.567 0.046
H 2.781 1.188 0.221
H 2.328 0.471 -1.352
H -0.336 0.136 -1.681
H 0.190 -1.306 -0.826
H -2.263 -0.976 -0.678
H -1.601 1.403 0.624

15
CC(=O)C[C@H](O)C#N conformer 2, 1.4 kJ/mol
C -1.845 0.019 1.487
C -0.572 0.453 0.820
O 0.001 1.480 1.125
C -0.031 -0.449 -0.269
C 1.319 0.043 -0.781
O 1.228 1.309 -1.388
C 1.840 -0.902 -1.780
N 2.222 -1.690 -2.534
H -2.638 -0.062 0.743
H -2.126 0.737 2.250
H -1.716 -0.968 1.929
H 0.047 -1.468 0.114
H -0.748 -0.474 -1.093
H 2.030 0.062 0.051
H 0.989 1.911 -0.673

15
CC(=O)C[C@H](O)C#N conformer 3, 8.2 kJ/mol
C 1.203 -2.090 -0.033
C 0.008 -1.198 0.140
O -1.128 -1.613 0.117
C 0.299 0.275 0.381
C -0.866 1.135 -0.063
O -0.857 1.133 -1.476
C -0.736 2.509 0.465
N -0.639 3.584 0.879
H 1.710 -1.827 -0.962
H 0.894 -3.130 -0.063
H 1.914 -1.929 0.778
H 0.484 0.405 1.450
H 1.201 0.585 -0.146
H -1.789 0.702 0.326
H -1.701 1.460 -1.795

15
CC(=O)C[C@H](O)C#N conformer 4, 10.2 kJ/mol
C -1.402 1.933 -0.309
C -0.556 0.747 -0.678
O -0.077 0.605 -1.781
C -0.336 -0.283 0.410
C 0.741 -1.290 0.052
O 0.689 -2.311 1.029
C 2.072 -0.648 0.034
N 3.124 -0.170 0.051
H -1.626 2.518 -1.195
H -2.323 1.610 0.175
H -0.858 2.549 0.408
H -0.101 0.204 1.357
H -1.270 -0.830 0.559
H 0.552 -1.677 -0.950
H 1.373 -2.957 0.838

C=C(/C=C/CCl)C(F)(F)F

1: C1-C2-C3-C4 -179°; C3-C4-C5-Cl6 -116°; C1-C2-C7-F8 -121°, 0.0
2: C1-C2-C3-C4 -180°; C3-C4-C5-Cl6 0°; C1-C2-C7-F8 -121°, 0.4
3: C1-C2-C3-C4 -37°; C3-C4-C5-Cl6 -120°; C1-C2-C7-F8 120°, 4.9
4: C1-C2-C3-C4 -36°; C3-C4-C5-Cl6 -1°; C1-C2-C7-F8 -2°, 7.9

16
C=C(/C=C/CCl)C(F)(F)F conformer 1, 0.0 kJ/mol
C -1.226 -1.837 -1.075
C -0.811 -0.884 -0.232
C 0.305 -0.000 -0.557
C 0.810 0.970 0.213
C 1.941 1.822 -0.235
Cl 3.371 1.574 0.823
C -1.512 -0.710 1.088
F -2.029 0.521 1.209
F -0.672 -0.883 2.117
F -2.515 -1.573 1.251
H -2.049 -2.489 -0.834
H -0.730 -1.970 -2.025
H 0.747 -0.176 -1.532
H 0.416 1.173 1.200
H 1.704 2.879 -0.165
H 2.252 1.583 -1.248

16
C=C(/C=C/CCl)C(F)(F)F conformer 2, 0.4 kJ/mol
C 1.362 -2.022 -0.102
C 0.364 -1.138 -0.203
C 0.511 0.244 0.249
C -0.424 1.196 0.197
C -0.262 2.606 0.661
Cl 1.340 2.980 1.339
C -0.949 -1.575 -0.792
F -1.269 -0.852 -1.876
F -1.955 -1.427 0.082
F -0.943 -2.855 -1.166
H 1.253 -3.042 -0.435
H 2.308 -1.721 0.323
H 1.482 0.488 0.660
H -1.407 0.988 -0.208
H -0.420 3.297 -0.164
H -0.989 2.835 1.437

16
C=C(/C=C/CCl)C(F)(F)F conformer 3, 4.9 kJ/mol
C 0.234 1.515 1.383
C 0.564 0.965 0.213
C -0.177 -0.125 -0.436
C -0.746 -1.128 0.237
C -1.512 -2.215 -0.425
Cl -3.204 -2.233 0.173
C 1.761 1.461 -0.546
F 2.663 0.484 -0.717
F 1.411 1.880 -1.771
F 2.382 2.473 0.058
H -0.651 1.186 1.908
H 0.829 2.300 1.822
H -0.239 -0.101 -1.518
H -0.654 -1.184 1.315
H -1.555 -2.081 -1.502
H -1.106 -3.195 -0.194

16
C=C(/C=C/CCl)C(F)(F)F conformer 4, 7.9 kJ/mol
C 0.694 -1.933 -0.397
C 0.536 -0.900 0.433
C -0.349 0.248 0.194
C -0.538 0.779 -1.014
C -1.441 1.919 -1.351
Cl -2.347 2.566 0.035
C 1.281 -0.863 1.738
F 2.034 -1.944 1.941
F 2.089 0.203 1.803
F 0.431 -0.769 2.771
H 0.126 -1.987 -1.313
H 1.376 -2.736 -0.170
H -0.849 0.677 1.052
H 0.006 0.382 -1.865
H -0.871 2.747 -1.765
H -2.178 1.612 -2.091